Vibrations (calculated, isolated molecules, harmonic):

**COc1ccc(C[C@H](N)c2cccs2)cc1, C13H15NOS**

Vibrational wavenumbers, cm⁻¹: 28, 36, 42, 59, 90, 111, 177, 183, 229, 263, 277, 325, 334, 377, 387, 426, 442, 495, 518, 542, 554, 602, 640, 647, 684, 711, 732, 761, 783, 828, 834, 842, 858, 864, 876, 910, 914, 957, 977, 1010, 1032, 1059, 1082, 1087, 1102, 1126, 1163, 1183, 1195, 1205, 1214, 1236, 1244, 1283, 1292, 1310, 1336, 1348, 1363, 1381, 1414, 1454, 1480, 1481, 1486, 1507, 1518, 1554, 1581, 1628, 1650, 1665, 2967, 3020, 3046, 3088, 3100, 3158, 3169, 3176, 3204, 3205, 3218, 3222, 3252, 3494, 3584
Zero-point energy: 669 kJ/mol
Entropy at 298.15 K (vibrations below 60 cm^-1 counted as 60): 517.3 J/(mol K)
Rotational constants (GHz): 1.810, 0.175, 0.166

**COc1ccc(C[C@H](N)c2ccncc2)cc1, C14H16N2O**

Vibrational wavenumbers, cm⁻¹: 27, 33, 40, 58, 86, 109, 180, 213, 230, 261, 265, 300, 335, 374, 386, 387, 425, 437, 497, 522, 557, 566, 619, 646, 677, 728, 752, 770, 813, 829, 831, 843, 862, 879, 896, 925, 955, 977, 983, 1006, 1008, 1009, 1032, 1082, 1087, 1099, 1112, 1128, 1173, 1183, 1196, 1214, 1222, 1235, 1242, 1252, 1283, 1291, 1313, 1336, 1350, 1357, 1381, 1409, 1446, 1454, 1480, 1482, 1507, 1518, 1530, 1554, 1610, 1628, 1645, 1656, 1665, 2968, 3021, 3043, 3089, 3096, 3159, 3166, 3168, 3171, 3176, 3184, 3204, 3210, 3218, 3495, 3582
Zero-point energy: 726 kJ/mol
Entropy at 298.15 K (vibrations below 60 cm^-1 counted as 60): 520.1 J/(mol K)
Rotational constants (GHz): 1.854, 0.169, 0.162

**CP(C)[C@H](N)CC#N, C5H11N2P**

Vibrational wavenumbers, cm⁻¹: 68, 74, 114, 174, 177, 215, 235, 258, 296, 306, 352, 371, 417, 523, 691, 733, 756, 830, 851, 866, 886, 915, 954, 969, 1044, 1114, 1144, 1218, 1295, 1318, 1331, 1349, 1394, 1466, 1468, 1473, 1480, 1484, 1656, 2292, 3024, 3031, 3034, 3053, 3107, 3113, 3118, 3128, 3147, 3486, 3574
Zero-point energy: 415 kJ/mol
Entropy at 298.15 K (vibrations below 60 cm^-1 counted as 60): 419.7 J/(mol K)
Rotational constants (GHz): 3.279, 0.948, 0.804

**CP(C)[C@H](N)CCl, C4H11ClNP**

Vibrational wavenumbers, cm⁻¹: 68, 91, 139, 175, 200, 227, 246, 264, 291, 300, 357, 459, 684, 717, 732, 774, 831, 869, 871, 888, 922, 969, 1056, 1111, 1137, 1195, 1284, 1316, 1326, 1335, 1396, 1466, 1468, 1477, 1484, 1484, 1655, 3024, 3030, 3034, 3079, 3112, 3117, 3126, 3146, 3149, 3482, 3569
Zero-point energy: 396 kJ/mol
Entropy at 298.15 K (vibrations below 60 cm^-1 counted as 60): 408.9 J/(mol K)
Rotational constants (GHz): 3.263, 0.913, 0.776

**CP(C)[C@H](N)Cc1ccccc1, C10H16NP**

Vibrational wavenumbers, cm⁻¹: 38, 52, 65, 88, 163, 186, 202, 224, 243, 260, 273, 311, 351, 402, 412, 461, 511, 566, 628, 680, 710, 720, 730, 771, 818, 838, 848, 861, 878, 906, 925, 939, 967, 988, 996, 1006, 1018, 1050, 1095, 1119, 1163, 1176, 1199, 1233, 1259, 1276, 1309, 1322, 1334, 1352, 1360, 1379, 1465, 1470, 1482, 1485, 1488, 1491, 1532, 1632, 1653, 1655, 2948, 3025, 3034, 3041, 3093, 3112, 3122, 3123, 3131, 3167, 3172, 3185, 3194, 3206, 3485, 3576
Zero-point energy: 632 kJ/mol
Entropy at 298.15 K (vibrations below 60 cm^-1 counted as 60): 477.7 J/(mol K)
Rotational constants (GHz): 2.131, 0.370, 0.358

**CP(C)[C@H](N)Cc1cccs1, C8H14NPS**

Vibrational wavenumbers, cm⁻¹: 32, 54, 66, 88, 163, 186, 204, 227, 248, 265, 275, 310, 324, 408, 466, 511, 574, 597, 676, 693, 709, 727, 743, 767, 829, 840, 849, 869, 879, 904, 915, 930, 967, 997, 1058, 1094, 1115, 1142, 1206, 1254, 1270, 1296, 1309, 1322, 1355, 1369, 1398, 1465, 1470, 1478, 1484, 1485, 1488, 1578, 1654, 2953, 3027, 3035, 3043, 3096, 3114, 3122, 3124, 3132, 3206, 3224, 3255, 3482, 3576
Zero-point energy: 544 kJ/mol
Entropy at 298.15 K (vibrations below 60 cm^-1 counted as 60): 473.5 J/(mol K)
Rotational constants (GHz): 2.099, 0.391, 0.375